Bond dissociation enthalpy by substituent (computed, gas phase, 298.15 K, ±1.8 kJ/mol)

| substituent | molecule | product | bond dissociation enthalpy (kJ/mol) |
| --- | --- | --- | --- |
| vinyl | C=CCPC(C)C | C=C[CH]PC(C)C + [H] | 356.0 |
| ethynyl | C#CCPC(C)C | C#C[CH]PC(C)C + [H] | 362.1 |
| phenyl | CC(C)PCc1ccccc1 | CC(C)P[CH]c1ccccc1 + [H] | 366.3 |
| methoxy | COCPC(C)C | CO[CH]PC(C)C + [H] | 380.6 |
| tert-butyl | CC(C)PCC(C)(C)C | CC(C)P[CH]C(C)(C)C + [H] | 399.5 |
| trifluoromethoxy | CC(C)PCOC(F)(F)F | CC(C)P[CH]OC(F)(F)F + [H] | 400.7 |
| fluoro | CC(C)PCF | CC(C)P[CH]F + [H] | 402.3 |
| H | CPC(C)C | [CH2]PC(C)C + [H] | 407.7 |